Heats of reaction, calculated (isolated molecules, 298.15 K, ±0.6 kcal/mol)

{"reaction": "CC(C=O)CC(C)(C)C + OO → CC(CC(C)(C)C)C(=O)O + O", "reaction_enthalpy_kcal_per_mol": -89.0, "delta_g_kcal_per_mol": -87.4}
{"reaction": "CC(C=O)CC(C)(C)C + C → CC + CC(C)(C)CCC=O", "reaction_enthalpy_kcal_per_mol": 2.9, "delta_g_kcal_per_mol": 1.7}
{"reaction": "CC(C=O)CC(F)(F)F + ClCl → CC(Cl)(C=O)CC(F)(F)F + Cl", "reaction_enthalpy_kcal_per_mol": -27.6, "delta_g_kcal_per_mol": -26.5}
{"reaction": "CC(C=O)CC(F)(F)F + C → CCC(C)C=O + FC(F)F", "reaction_enthalpy_kcal_per_mol": 9.2, "delta_g_kcal_per_mol": 7.4}
{"reaction": "CC(C=O)CN(C)C + CN → CN=CC(C)CN(C)C + O", "reaction_enthalpy_kcal_per_mol": -5.1, "delta_g_kcal_per_mol": -3.6}
{"reaction": "CC(C=O)CN(C)C + NO → CC(C=NO)CN(C)C + O", "reaction_enthalpy_kcal_per_mol": -12.8, "delta_g_kcal_per_mol": -11.4}
{"reaction": "CC(C=O)CS(C)(=O)=O + C → CCC=O + CCS(C)(=O)=O", "reaction_enthalpy_kcal_per_mol": 3.1, "delta_g_kcal_per_mol": 0.6}
{"reaction": "CC(C=O)CS(C)(=O)=O + C → CC + CS(=O)(=O)CCC=O", "reaction_enthalpy_kcal_per_mol": 3.5, "delta_g_kcal_per_mol": 2.3}
{"reaction": "CC(C=[N+]=[N-])CC1CC1 + ClCl → CC(C=[N+]=[N-])CC1(Cl)CC1 + Cl", "reaction_enthalpy_kcal_per_mol": -30.5, "delta_g_kcal_per_mol": -29.4}
{"reaction": "CC(C=[N+]=[N-])CC1CC1 + O → CC(CO)CC1CC1 + N#N", "reaction_enthalpy_kcal_per_mol": -56.8, "delta_g_kcal_per_mol": -55.7}
{"reaction": "CC(CBr)C(=O)O + Cl → CC(CCl)C(=O)O + Br", "reaction_enthalpy_kcal_per_mol": 2.1, "delta_g_kcal_per_mol": 2.0}
{"reaction": "CC(CBr)C(=O)O + CN → CNC(=O)C(C)CBr + O", "reaction_enthalpy_kcal_per_mol": -8.0, "delta_g_kcal_per_mol": -7.3}
{"reaction": "CC(CBr)C(N)=O + C → CC(C)CBr + NC=O", "reaction_enthalpy_kcal_per_mol": 7.9, "delta_g_kcal_per_mol": 5.6}
{"reaction": "CC(CBr)C(N)=O + ClCl → CC(C(N)=O)C(Cl)Br + Cl", "reaction_enthalpy_kcal_per_mol": -25.8, "delta_g_kcal_per_mol": -25.2}
{"reaction": "CC(CBr)N(C)C + ClCl → CN(C)C(CCl)CBr + Cl", "reaction_enthalpy_kcal_per_mol": -27.0, "delta_g_kcal_per_mol": -26.1}
{"reaction": "CC(CBr)N(C)C + C → CCBr + CCN(C)C", "reaction_enthalpy_kcal_per_mol": 3.0, "delta_g_kcal_per_mol": 0.9}
{"reaction": "CC(CBr)S(C)(=O)=O + ClCl → CS(=O)(=O)C(CCl)CBr + Cl", "reaction_enthalpy_kcal_per_mol": -26.0, "delta_g_kcal_per_mol": -24.9}
{"reaction": "CC(CBr)S(C)(=O)=O + Cl → CC(CCl)S(C)(=O)=O + Br", "reaction_enthalpy_kcal_per_mol": 2.2, "delta_g_kcal_per_mol": 2.6}
{"reaction": "CC(CC#N)C(C)(C)C + C → CC#N + CC(C)C(C)(C)C", "reaction_enthalpy_kcal_per_mol": 2.7, "delta_g_kcal_per_mol": 1.5}
{"reaction": "CC(CC#N)C(C)(C)C + ClCl → CC(C)(C)C(C)(Cl)CC#N + Cl", "reaction_enthalpy_kcal_per_mol": -29.6, "delta_g_kcal_per_mol": -28.5}
{"reaction": "CC(CC#N)C(N)=O + C → CC(N)=O + CCCC#N", "reaction_enthalpy_kcal_per_mol": 3.5, "delta_g_kcal_per_mol": 0.6}
{"reaction": "CC(CC#N)C(N)=O + O → CC(CC#N)C(=O)O + N", "reaction_enthalpy_kcal_per_mol": 1.2, "delta_g_kcal_per_mol": 1.7}
{"reaction": "CC(CC#N)C1CC1 + [H][H] → CC(C)C(C)CC#N", "reaction_enthalpy_kcal_per_mol": -35.9, "delta_g_kcal_per_mol": -27.8}
{"reaction": "CC(CC#N)C1CC1 + [H][H] → CCCC(C)CC#N", "reaction_enthalpy_kcal_per_mol": -35.5, "delta_g_kcal_per_mol": -27.7}